Enthalpies of homolysis of C=CN(CCO)C(=O)O, computed (gas phase, 298.15 K, ±2 kJ/mol):

bond,radicals formed,enthalpy of homolysis (kJ/mol)
C-N,vinyl radical ([CH]=C) + O=C(O)[N]CCO,443
C-N,C=C[N]C(=O)O + [CH2]CO,340
C-C,[CH2]N(C=C)C(=O)O + [CH2]O,348
C-O,[CH2]CN(C=C)C(=O)O + hydroxyl radical ([OH]),400
C-N,C=C[N]CCO + O=[C]O,357
C-O,C=CN([C]=O)CCO + hydroxyl radical ([OH]),457
C-H,[CH]=CN(CCO)C(=O)O + hydrogen atom ([H]),470
C-H,C=[C]N(CCO)C(=O)O + hydrogen atom ([H]),462
C-H,C=CN([CH]CO)C(=O)O + hydrogen atom ([H]),414
C-H,C=CN(C[CH]O)C(=O)O + hydrogen atom ([H]),390
O-H,C=CN(CC[O])C(=O)O + hydrogen atom ([H]),446
O-H,C=CN(CCO)C([O])=O + hydrogen atom ([H]),460